Computed conformers (isolated molecules, atoms numbered as in the SMILES, hydrogens last, machine-learned potential, ±0.4 kJ/mol)

CCO[C@]1(NN)CCC[C@H](N)C1:

conformer	shape	ΔE (kJ/mol)
1	C1-C2-O3-C4 -162°; C2-O3-C4-N5 63°; O3-C4-N5-N6 66°; C4-N5-N6-H19 36°; C9-C10-N11-H28 160°; O3 on C4 axial; N5 on C4 equatorial; N11 on C10 axial; hydrogen bond N11-H···O3 2.15 Å	0.00
2	C1-C2-O3-C4 -69°; C2-O3-C4-N5 82°; O3-C4-N5-N6 46°; C4-N5-N6-H19 -25°; C9-C10-N11-H28 180°; O3 on C4 equatorial; N5 on C4 axial; N11 on C10 equatorial; hydrogen bond N6-H···O3 2.28 Å	0.14
3	C1-C2-O3-C4 170°; C2-O3-C4-N5 -98°; O3-C4-N5-N6 60°; C4-N5-N6-H19 158°; C9-C10-N11-H28 -64°; O3 on C4 equatorial; N5 on C4 axial; N11 on C10 equatorial	1.46
4	C1-C2-O3-C4 -112°; C2-O3-C4-N5 -86°; O3-C4-N5-N6 64°; C4-N5-N6-H19 -86°; C9-C10-N11-H28 177°; O3 on C4 equatorial; N5 on C4 axial; N11 on C10 equatorial	5.90
5	C1-C2-O3-C4 -172°; C2-O3-C4-N5 56°; O3-C4-N5-N6 43°; C4-N5-N6-H19 95°; C9-C10-N11-H28 55°; hydrogen bond N6-H···O3 2.25 Å	11.51

O=[N+]([O-])/C(CCc1ccccc1)=N/O:

conformer	shape	ΔE (kJ/mol)
1	O1-N2-C4-C5 -158°; N2-C4-C5-C6 67°; C4-C5-C6-C7 56°; C5-C6-C7-C8 -97°; C4-N13-O14-H24 179°	0.00
2	O1-N2-C4-C5 176°; N2-C4-C5-C6 -77°; C4-C5-C6-C7 -60°; C5-C6-C7-C8 93°; C4-N13-O14-H24 -178°	0.06
3	O1-N2-C4-C5 15°; N2-C4-C5-C6 -89°; C4-C5-C6-C7 -179°; C5-C6-C7-C8 -89°; C4-N13-O14-H24 180°	0.38
4	O1-N2-C4-C5 154°; N2-C4-C5-C6 -97°; C4-C5-C6-C7 60°; C5-C6-C7-C8 -95°; C4-N13-O14-H24 178°	1.09